## Geometry and vibrations of C1CC[C@@H]2N[C@@H]2[C@H]2CCC[C@@H]2C1, C11H19N, computed (gas phase, Å, at the energy minimum)

Frequencies (harmonic, cm-1): 38, 110, 160, 193, 214, 235, 264, 310, 342, 378, 443, 460, 500, 539, 576, 640, 743, 784, 810, 820, 838, 889, 897, 927, 935, 947, 963, 990, 1004, 1020, 1034, 1041, 1071, 1084, 1112, 1117, 1133, 1145, 1163, 1170, 1200, 1222, 1233, 1244, 1267, 1274, 1282, 1300, 1308, 1310, 1324, 1331, 1340, 1343, 1358, 1380, 1390, 1396, 1398, 1435, 1487, 1490, 1492, 1497, 1498, 1504, 1512, 1520, 2980, 3010, 3020, 3024, 3031, 3042, 3045, 3051, 3054, 3056, 3062, 3075, 3087, 3094, 3099, 3106, 3113, 3121, 3520
Zero-point energy: 7.809 eV
Entropy at 298.15 K (vibrations below 60 cm^-1 counted as 60): 420.1 J/(mol K)
Rotational constants (GHz): 1.409, 0.815, 0.565

31
C11H19N
C -0.259 -2.145 0.710
C 0.145 -1.792 2.142
C 0.701 -0.381 2.327
C 1.791 -0.067 1.343
N 2.098 1.354 1.107
C 1.507 0.542 0.025
C 0.127 0.927 -0.424
C 0.140 1.980 -1.554
C -1.040 1.621 -2.486
C -1.804 0.518 -1.751
C -0.722 -0.228 -0.972
C -1.285 -1.201 0.060
H -0.664 -3.158 0.725
H 0.633 -2.188 0.081
H 0.891 -2.518 2.477
H -0.719 -1.916 2.799
H -0.090 0.360 2.224
H 1.089 -0.273 3.342
H 2.640 -0.745 1.372
H 3.092 1.471 0.951
H 2.173 0.255 -0.785
H -0.403 1.350 0.432
H 1.086 1.942 -2.096
H 0.052 2.984 -1.145
H -1.666 2.481 -2.719
H -0.663 1.233 -3.433
H -2.510 0.953 -1.038
H -2.369 -0.133 -2.419
H -0.114 -0.796 -1.688
H -1.813 -0.630 0.832
H -2.048 -1.801 -0.441